# Geometry and vibrations of CC(C)C1CCN(C(F)(F)F)CC1, C9H16F3N (computed, gas phase, Å, at the energy minimum)

29
CC(C)C1CCN(C(F)(F)F)CC1 C9H16F3N
C 0.2179 -1.2386 -2.8155
C -0.6495 -1.2321 -1.5596
C -0.9961 -2.6691 -1.1794
C 0.0312 -0.4885 -0.4024
C 0.3943 0.9504 -0.7662
C 1.0218 1.6918 0.4010
N 0.1050 1.6800 1.5440
C 0.5066 2.5247 2.5828
F -0.3951 2.5398 3.5653
F 1.6840 2.1758 3.1609
F 0.6664 3.7760 2.1500
C -0.1659 0.3094 1.9858
C -0.8256 -0.4703 0.8625
H 0.3781 -0.2398 -3.2160
H 1.1945 -1.6784 -2.6008
H -0.2493 -1.8360 -3.5978
H -1.5814 -0.7023 -1.7881
H -1.4119 -3.2007 -2.0348
H -1.7255 -2.7221 -0.3739
H -0.0992 -3.2045 -0.8597
H 0.9637 -1.0227 -0.1713
H -0.5071 1.4833 -1.0815
H 1.0989 0.9723 -1.5967
H 1.2239 2.7240 0.1284
H 1.9744 1.2167 0.6723
H 0.7687 -0.1869 2.2808
H -0.8181 0.3466 2.8541
H -1.0103 -1.4828 1.2197
H -1.7944 -0.0163 0.6362

Vibrational wavenumbers, cm⁻¹: 46, 55, 75, 147, 158, 199, 216, 245, 267, 270, 306, 385, 402, 404, 441, 456, 478, 488, 523, 601, 603, 699, 788, 826, 831, 881, 929, 955, 970, 977, 978, 1014, 1036, 1075, 1104, 1116, 1145, 1161, 1189, 1190, 1202, 1205, 1258, 1263, 1298, 1314, 1314, 1338, 1357, 1375, 1389, 1393, 1399, 1406, 1411, 1422, 1437, 1480, 1493, 1494, 1505, 1507, 1512, 1521, 1526, 2973, 2977, 2980, 3006, 3028, 3031, 3032, 3036, 3098, 3100, 3100, 3105, 3124, 3126, 3126, 3127
Zero-point energy: 156.4 kcal/mol
Entropy at 298.15 K (vibrations below 60 cm^-1 counted as 60): 468.9 J/(mol K)
Rotational constants (GHz): 1.967, 0.371, 0.338